## Geometry and vibrations, computed (isolated molecules, Å, at the energy minimum)

### OCC[C@H](Cl)CC1CC1, C7H13ClO

22
OCC[C@H](Cl)CC1CC1 C7H13ClO
Cl -2.096 -0.081 -0.965
C -0.304 1.884 -0.412
H 0.235 -0.084 -1.086
H 0.154 -3.324 2.519
H -1.324 2.228 -2.269
H 0.890 -3.369 0.110
C -0.237 -0.200 1.012
O 0.712 1.918 -2.548
H -1.074 2.341 0.212
H 1.859 -1.853 0.386
C 0.995 -2.444 0.655
H 1.131 -1.811 2.782
H -0.274 3.559 -1.744
C -0.250 -1.703 1.052
C -0.367 2.472 -1.803
H 0.668 2.130 0.023
C -0.450 0.375 -0.377
H 0.739 0.153 1.359
H -0.988 0.212 1.690
H -1.188 -2.162 0.774
H 0.613 2.176 -3.465
C 0.556 -2.416 2.096

Frequencies (harmonic, cm-1): 50, 62, 81, 127, 160, 211, 246, 289, 314, 373, 422, 456, 546, 638, 782, 807, 839, 853, 910, 922, 950, 1004, 1047, 1052, 1076, 1085, 1095, 1130, 1143, 1162, 1188, 1204, 1228, 1251, 1269, 1287, 1304, 1345, 1369, 1408, 1433, 1457, 1465, 1473, 1480, 1520, 1528, 3016, 3022, 3037, 3066, 3070, 3090, 3118, 3140, 3146, 3179, 3227, 3240, 3863
Zero-point energy: 504 kJ/mol
Entropy at 298.15 K (vibrations below 60 cm^-1 counted as 60): 426.0 J/(mol K)
Rotational constants (GHz): 2.172, 0.706, 0.621

### COC[C@H](O)[C@@H](O)[C@H]1CO1, C6H12O4

22
COC[C@H](O)[C@@H](O)[C@H]1CO1 C6H12O4
H -0.185 1.191 -0.725
C -0.299 -0.705 0.276
O 1.666 0.368 -0.614
C 0.279 0.207 -0.808
H 0.554 -2.274 -0.483
H -0.611 -0.782 2.389
H -1.881 2.572 2.714
H 1.982 -0.468 -0.251
H -1.332 -0.960 0.018
O 0.524 -1.654 -2.449
C -0.049 -0.362 -2.167
C -0.290 -0.051 1.639
H -1.507 1.101 3.639
H 0.640 -0.531 -4.248
O -1.171 1.046 1.596
H 1.962 -0.189 -3.005
C -1.182 1.747 2.818
H 0.726 0.275 1.886
H -1.093 -0.284 -2.457
C 0.953 -0.512 -3.213
O 0.502 -1.873 0.392
H -0.189 2.141 3.053

Frequencies (harmonic, cm-1): 54, 79, 93, 102, 192, 206, 233, 254, 299, 301, 384, 419, 446, 528, 577, 627, 753, 773, 852, 898, 970, 1002, 1012, 1041, 1085, 1109, 1119, 1157, 1169, 1180, 1186, 1191, 1232, 1244, 1270, 1286, 1301, 1337, 1384, 1410, 1432, 1440, 1476, 1486, 1501, 1513, 1526, 1528, 2998, 3004, 3025, 3049, 3058, 3082, 3129, 3135, 3144, 3236, 3757, 3769
Zero-point energy: 491 kJ/mol
Entropy at 298.15 K (vibrations below 60 cm^-1 counted as 60): 430.7 J/(mol K)
Rotational constants (GHz): 2.889, 0.700, 0.656

### COC[C@H](O)[C@@H](O)[C@@H]1CO1, C6H12O4

22
COC[C@H](O)[C@@H](O)[C@@H]1CO1 C6H12O4
H -1.195 1.418 -3.901
O -1.224 0.132 2.039
O 1.681 -0.820 -1.197
C 0.908 0.016 -0.348
C 0.207 0.142 2.051
H -0.607 -1.567 3.163
H 0.651 1.116 2.225
H -1.003 -0.698 -1.026
C -0.459 0.250 -0.947
O 2.181 -0.954 1.441
O -0.237 0.794 -2.234
C 0.866 -0.692 0.994
H -2.093 1.700 -2.392
C -0.538 -0.487 3.135
H 2.671 -1.266 0.673
C -1.447 1.001 -2.930
H 1.414 0.981 -0.222
H -0.639 0.027 4.080
H 0.300 -1.624 0.879
H -1.985 0.059 -3.068
H -1.045 0.936 -0.329
H 1.593 -0.463 -2.086

Frequencies (harmonic, cm-1): 62, 77, 94, 114, 132, 185, 235, 274, 290, 335, 366, 403, 425, 451, 505, 539, 616, 856, 884, 913, 954, 983, 1070, 1078, 1100, 1129, 1136, 1155, 1162, 1178, 1181, 1191, 1233, 1248, 1275, 1277, 1285, 1342, 1373, 1379, 1419, 1459, 1484, 1495, 1501, 1508, 1522, 1540, 3000, 3003, 3005, 3018, 3060, 3065, 3121, 3142, 3143, 3219, 3799, 3814
Zero-point energy: 489 kJ/mol
Entropy at 298.15 K (vibrations below 60 cm^-1 counted as 60): 436.8 J/(mol K)
Rotational constants (GHz): 1.966, 0.824, 0.607

### C/N=C(\Cc1cccs1)c1ccc(OC)cc1, C14H15NOS

32
C/N=C(\Cc1cccs1)c1ccc(OC)cc1 C14H15NOS
H 0.380 -2.109 -5.083
C -0.894 -0.238 -2.596
S -0.328 -2.713 -2.827
C 2.047 0.219 1.346
C -0.476 1.261 1.880
C 4.228 1.351 2.662
H -0.274 0.394 -4.629
H -1.216 0.707 -2.184
H 1.057 -1.101 -0.001
C 0.917 -0.302 0.715
H -4.321 -0.887 0.245
H 4.899 1.926 3.292
H 3.017 -0.194 1.115
C -0.381 -0.407 -3.914
O 2.928 1.840 2.929
C -0.929 -1.404 -1.884
N -2.635 0.361 0.340
H -0.735 -2.286 0.053
C -0.354 0.204 0.966
C -0.033 -1.699 -4.177
H -1.460 1.662 2.073
H -3.615 -0.522 -1.341
H 0.541 2.589 3.229
C -1.556 -0.321 0.276
C 0.630 1.779 2.519
H -4.515 0.715 -0.456
C -3.823 -0.116 -0.348
H 4.495 1.497 1.615
H 4.311 0.293 2.914
C -1.421 -1.627 -0.481
H -2.386 -2.133 -0.502
C 1.903 1.261 2.253

Frequencies (harmonic, cm-1): 19, 31, 40, 67, 94, 103, 127, 146, 200, 218, 226, 264, 267, 339, 346, 394, 422, 456, 475, 491, 516, 545, 572, 595, 634, 651, 708, 724, 735, 758, 801, 820, 829, 846, 862, 867, 915, 929, 953, 998, 1018, 1033, 1059, 1078, 1091, 1096, 1109, 1130, 1135, 1161, 1183, 1199, 1206, 1214, 1265, 1286, 1320, 1336, 1349, 1351, 1394, 1434, 1450, 1479, 1483, 1486, 1504, 1507, 1517, 1530, 1554, 1580, 1622, 1659, 1686, 3012, 3023, 3057, 3079, 3092, 3094, 3122, 3159, 3189, 3198, 3207, 3215, 3221, 3224, 3255
Zero-point energy: 680 kJ/mol
Entropy at 298.15 K (vibrations below 60 cm^-1 counted as 60): 538.6 J/(mol K)
Rotational constants (GHz): 0.676, 0.236, 0.192